## Calculated geometry and vibrations (gas phase, Å, at the energy minimum)

### C1C[C@]23SCC[C@@H]2C[C@H]3N1, C8H13NS

Frequencies (harmonic, cm-1): 93, 113, 144, 167, 264, 357, 436, 441, 484, 532, 579, 589, 679, 684, 775, 795, 824, 862, 890, 905, 917, 958, 986, 997, 1031, 1060, 1071, 1093, 1112, 1150, 1166, 1204, 1210, 1221, 1232, 1240, 1250, 1274, 1292, 1326, 1338, 1358, 1419, 1480, 1495, 1498, 1510, 1512, 1530, 1541, 2999, 3045, 3054, 3062, 3073, 3083, 3087, 3113, 3119, 3133, 3143, 3147, 3496
Zero-point energy: 5.495 eV
Entropy at 298.15 K (vibrations below 60 cm^-1 counted as 60): 386.6 J/(mol K)
Rotational constants (GHz): 1.876, 1.095, 0.859

23
C1C[C@]23SCC[C@@H]2C[C@H]3N1 C8H13NS
C 0.1694 0.0656 -0.2313
H 0.5418 0.3300 2.5627
H 2.2496 -0.6048 -0.6176
H 0.9168 3.0424 1.3635
C 1.2410 -0.9973 -0.5172
C -0.8075 0.5865 0.8654
C 1.0650 1.9783 1.1972
H 2.0847 1.7208 1.4695
H 1.2199 -1.0410 -2.7363
C -2.0326 -0.2751 0.3684
S 0.8932 1.7009 -0.6565
H 1.2440 -1.8097 0.2095
N -0.7930 -1.2488 -2.0444
H -0.5172 1.7437 2.7117
C 0.6913 -1.5302 -1.9202
H -2.4338 -1.0771 0.9810
C -1.0066 -0.8153 -0.6737
H 0.8515 -2.6024 -1.9995
H -0.7405 -1.7186 -0.1183
H -0.9060 -0.4523 -2.6608
C 0.0281 1.1141 2.0099
H -2.8405 0.3753 0.0458
H -1.1186 1.5149 0.3914

### C1C[C@]23SCC[C@@H]2C[C@@H]3N1, C8H13NS

Frequencies (harmonic, cm-1): 87, 124, 219, 254, 296, 315, 439, 451, 487, 538, 567, 666, 692, 750, 780, 794, 818, 870, 906, 930, 944, 951, 980, 986, 1017, 1051, 1067, 1094, 1120, 1147, 1172, 1179, 1205, 1219, 1230, 1248, 1260, 1272, 1294, 1305, 1323, 1344, 1383, 1443, 1459, 1485, 1492, 1498, 1510, 1528, 3014, 3056, 3062, 3067, 3077, 3090, 3103, 3109, 3122, 3124, 3136, 3151, 3513
Zero-point energy: 5.506 eV
Entropy at 298.15 K (vibrations below 60 cm^-1 counted as 60): 378.6 J/(mol K)
Rotational constants (GHz): 2.114, 1.009, 0.883

23
C1C[C@]23SCC[C@@H]2C[C@@H]3N1 C8H13NS
H 1.2111 2.5014 -1.8218
H 1.8020 0.0665 -0.4951
H -1.5377 -1.0464 0.8877
H -0.3709 -0.7268 -1.9085
C -0.6276 -0.9791 0.2831
C 0.5171 -1.1679 2.3551
H -0.9163 2.7479 -1.1390
C 1.1200 0.8981 -0.3142
H -0.1465 -1.6390 3.0766
C 0.6794 1.5708 -1.6359
H -2.0409 -1.1350 -1.4669
H 0.0907 -2.8920 1.0885
H 1.5325 -1.2052 2.7399
C -1.2619 0.8333 -0.6312
N -0.7655 1.8322 -1.5444
C -1.1303 -0.6447 -1.1347
H -2.2502 1.0670 -0.2448
C -0.1625 0.4595 0.4331
H 1.6443 1.6087 0.3205
S -0.0007 0.6222 2.2274
H 0.8671 0.9176 -2.4867
H 1.3521 -1.8357 0.4458
C 0.3948 -1.8535 0.9653

### CN(C)[C@H]1C=CCC[C@@H]1C(F)F, C9H15F2N

Frequencies (harmonic, cm-1): 54, 67, 100, 138, 156, 213, 230, 251, 260, 271, 339, 366, 388, 452, 464, 519, 560, 589, 677, 700, 767, 835, 875, 911, 951, 980, 992, 1007, 1058, 1069, 1081, 1093, 1111, 1121, 1134, 1167, 1188, 1192, 1224, 1241, 1267, 1300, 1306, 1328, 1360, 1381, 1388, 1396, 1422, 1424, 1431, 1447, 1475, 1486, 1491, 1505, 1506, 1508, 1523, 1698, 2955, 2972, 3017, 3022, 3044, 3053, 3070, 3073, 3083, 3106, 3122, 3129, 3132, 3149, 3170
Zero-point energy: 6.356 eV
Entropy at 298.15 K (vibrations below 60 cm^-1 counted as 60): 451.5 J/(mol K)
Rotational constants (GHz): 1.059, 0.825, 0.570

27
CN(C)[C@H]1C=CCC[C@@H]1C(F)F C9H15F2N
C 2.3019 -0.3765 -0.3298
H -1.3987 1.4314 1.8788
F 3.2392 0.2481 -1.0985
H -1.1098 0.1440 -3.4658
C 0.5621 -0.1712 -2.1389
H -1.5721 -0.9833 2.5673
C -0.3083 1.3067 1.9181
H -2.3247 -0.3851 0.4610
H -2.8302 0.4710 -1.7150
C -1.7988 0.2649 -1.4540
H -0.1093 -1.9795 2.4203
N 0.1215 -0.0552 1.6426
C -0.1173 -0.4843 0.2568
H 0.4608 -1.2507 -2.2676
C -1.5156 -0.2014 -0.2362
C 0.9234 0.1213 -0.6863
C -0.7522 0.5082 -2.5012
H 0.9467 1.2051 -0.5429
H 0.0295 1.5841 2.9154
H 0.0371 -1.5681 0.2572
H 2.5563 -0.2219 0.7153
C -0.4728 -0.9695 2.6019
H -0.6010 1.5856 -2.6227
H 1.3626 0.1613 -2.7985
H 0.1362 2.0007 1.2081
H -0.1771 -0.6735 3.6076
F 2.4104 -1.7121 -0.5930

### O=[N+]([O-])c1ccc(/C=C/C=C/C=C/B(O)O)cc1, C12H12BNO4

Frequencies (harmonic, cm-1): 16, 29, 31, 45, 56, 87, 95, 142, 165, 173, 189, 244, 256, 315, 343, 350, 367, 417, 441, 471, 508, 510, 529, 532, 563, 583, 642, 652, 682, 696, 761, 816, 834, 843, 850, 854, 879, 885, 908, 952, 984, 994, 1001, 1010, 1031, 1034, 1039, 1122, 1134, 1152, 1163, 1200, 1208, 1242, 1265, 1312, 1324, 1330, 1334, 1345, 1359, 1383, 1398, 1427, 1445, 1534, 1580, 1625, 1642, 1648, 1665, 1675, 3115, 3141, 3147, 3147, 3153, 3162, 3188, 3203, 3235, 3236, 3864, 3898
Zero-point energy: 6.187 eV
Entropy at 298.15 K (vibrations below 60 cm^-1 counted as 60): 563.3 J/(mol K)
Rotational constants (GHz): 2.354, 0.083, 0.080

30
O=[N+]([O-])c1ccc(/C=C/C=C/C=C/B(O)O)cc1 C12H12BNO4
H 4.5695 -0.2518 -3.6006
C 1.3478 -1.2621 -3.9531
O -4.8518 0.9962 5.7012
C 2.6852 -1.0259 -4.2433
O 4.3931 -1.2230 -5.7757
C 1.2107 0.1701 -0.4586
O -2.6385 1.7274 5.8805
H 3.6765 0.4420 -1.3854
C -2.0330 0.7620 3.1787
H -2.4206 -0.1780 1.2615
C 3.5372 -0.4173 -3.3369
H -1.2616 1.2468 3.7687
H -4.0181 0.1309 3.0992
C -0.4164 0.4633 1.3501
B -3.6099 1.1249 5.1396
C -3.2634 0.6196 3.7116
H 0.7201 -1.7382 -4.6895
H -0.8014 -0.4744 -0.5532
H 1.9495 0.6593 0.1677
H 0.3436 0.9515 1.9516
N 3.2096 -1.4307 -5.5503
H -2.9661 1.9969 6.7407
C 1.6840 -0.2559 -1.7723
H -5.4847 0.5662 5.1274
H -0.1850 -1.0583 -2.4939
O 2.4315 -1.9508 -6.3371
C 3.0260 -0.0356 -2.1057
C -0.0327 0.0120 0.0366
C 0.8556 -0.8764 -2.7190
C -1.6569 0.3092 1.8598

### O=[N+]([O-])c1ccc(/C=C/C=C/C=C\B(O)O)cc1, C12H12BNO4

Frequencies (harmonic, cm-1): 17, 30, 31, 46, 56, 79, 104, 129, 179, 209, 222, 229, 257, 329, 334, 364, 388, 417, 439, 459, 508, 513, 523, 555, 583, 641, 651, 658, 694, 699, 761, 787, 790, 840, 840, 846, 877, 883, 908, 962, 985, 995, 1007, 1013, 1031, 1041, 1044, 1099, 1122, 1134, 1174, 1200, 1220, 1241, 1270, 1316, 1319, 1325, 1332, 1343, 1361, 1383, 1425, 1441, 1467, 1534, 1579, 1613, 1641, 1647, 1661, 1672, 3113, 3136, 3142, 3147, 3162, 3187, 3198, 3203, 3235, 3236, 3852, 3897
Zero-point energy: 6.198 eV
Entropy at 298.15 K (vibrations below 60 cm^-1 counted as 60): 560.8 J/(mol K)
Rotational constants (GHz): 1.412, 0.099, 0.092

30
O=[N+]([O-])c1ccc(/C=C/C=C/C=C\B(O)O)cc1 C12H12BNO4
H 0.5098 0.4285 -0.0380
H 0.0803 2.4748 1.2213
C -1.5897 2.8008 2.5759
O -0.0838 6.2959 2.9419
C 1.8908 -2.6371 -2.3547
H -0.7888 6.5499 3.5364
O 0.7956 4.5710 1.6505
H -2.4583 2.2933 2.9864
C -0.6454 -3.2935 -1.4199
H -1.6312 -3.5477 -1.0544
C -1.1454 0.7603 1.2997
C 1.2391 -3.7833 -2.7903
C 1.2532 -1.8138 -1.4435
H -0.4936 -5.0290 -2.6959
C -1.3422 4.0733 2.9590
C -0.7435 -1.2732 -0.0151
H 1.4271 5.2712 1.4706
O 3.0319 -4.3395 -4.1245
H 2.8774 -2.4118 -2.7273
C -0.8038 2.0198 1.6476
H -2.0552 4.4908 3.6652
C -0.0229 -4.1284 -2.3355
C -0.0286 -2.1218 -0.9643
N 1.9107 -4.6581 -3.7547
O 1.3100 -5.6541 -4.1318
B -0.1780 5.0018 2.5036
H -2.0369 0.3108 1.7263
H 1.7641 -0.9286 -1.0939
H -1.6591 -1.6901 0.3914
C -0.3836 -0.0322 0.3679

### O=[N+]([O-])c1ccc(/C=C/C=C\C=C/B(O)O)cc1, C12H12BNO4

Frequencies (harmonic, cm-1): 16, 26, 33, 38, 57, 68, 113, 142, 153, 165, 244, 258, 271, 308, 320, 368, 414, 422, 438, 475, 512, 512, 529, 574, 585, 641, 656, 668, 698, 728, 759, 780, 784, 831, 843, 844, 861, 880, 894, 969, 986, 994, 1010, 1013, 1019, 1031, 1031, 1045, 1122, 1134, 1153, 1201, 1226, 1242, 1283, 1297, 1316, 1331, 1347, 1350, 1383, 1405, 1433, 1443, 1488, 1533, 1579, 1603, 1642, 1646, 1656, 1669, 3113, 3147, 3152, 3156, 3185, 3188, 3202, 3216, 3235, 3235, 3851, 3897
Zero-point energy: 6.204 eV
Entropy at 298.15 K (vibrations below 60 cm^-1 counted as 60): 561.0 J/(mol K)
Rotational constants (GHz): 1.580, 0.099, 0.093

30
O=[N+]([O-])c1ccc(/C=C/C=C\C=C/B(O)O)cc1 C12H12BNO4
C 0.9936 1.3691 1.1957
O -0.8594 -4.8832 -4.3151
H 2.5135 -4.4598 -2.4735
H -0.3043 5.4010 4.1931
C 2.0527 -2.6315 -1.4205
H 2.0573 1.4065 1.4029
O 1.1087 -5.7102 -3.9463
C 0.2016 2.2856 1.8010
C 1.0942 -1.6449 -1.1588
H -1.3902 -2.8719 -3.1487
H 3.0208 -2.5660 -0.9426
H -0.4822 0.2582 0.0441
C 1.7831 -3.6927 -2.2714
C -0.4374 -2.7907 -2.6500
C 0.5367 -3.7548 -2.8724
C 1.4327 -0.5599 -0.2415
B -1.6575 4.3960 3.2570
O -0.3595 4.6865 3.5544
H -3.5107 4.8943 3.6477
H -0.9018 -0.9798 -1.6344
N 0.2397 -4.8666 -3.7795
O -2.6181 5.1461 3.8819
H 0.6632 3.0094 2.4565
C -0.1520 -1.7407 -1.7951
C -2.0429 3.2681 2.2526
H -1.6955 1.6512 0.9768
C -1.2346 2.3734 1.6412
H 2.4780 -0.4922 0.0419
C 0.5693 0.3281 0.2898
H -3.0991 3.1713 2.0130